Geometry, calculated (gas phase, Å, at the energy minimum)

16
C7H7FO
C -1.00 1.10 -1.23
C 1.54 0.05 1.38
H 0.74 1.98 -0.34
C 0.36 0.02 0.45
C 0.09 1.12 -0.38
O 2.74 0.46 0.74
F -2.34 -2.17 -0.51
H 2.90 -0.15 0.01
C -1.55 -1.09 -0.47
H -1.21 1.95 -1.86
C -1.84 -0.01 -1.28
H -2.70 -0.06 -1.94
H 1.38 0.79 2.17
C -0.47 -1.09 0.40
H -0.28 -1.96 1.01
H 1.66 -0.92 1.86
SMILES: OCc1cccc(F)c1